# Conformers (calculated, isolated molecules, atoms numbered as in the SMILES, hydrogens last, ±0.4 kJ/mol)

## O=C(OCc1ccco1)OCC1CC1

conformer: shape | ΔE (kJ/mol)
1: O1-C2-O3-C4 5°; C2-O3-C4-C5 81°; O3-C4-C5-C6 -94°; O1-C2-O10-C11 1°; C2-O10-C11-C12 -178° | 0.00
2: O1-C2-O3-C4 5°; C2-O3-C4-C5 79°; O3-C4-C5-C6 -94°; O1-C2-O10-C11 0°; C2-O10-C11-C12 -178° | 0.04
3: O1-C2-O3-C4 1°; C2-O3-C4-C5 175°; O3-C4-C5-C6 106°; O1-C2-O10-C11 -1°; C2-O10-C11-C12 178° | 3.69
4: O1-C2-O3-C4 0°; C2-O3-C4-C5 -177°; O3-C4-C5-C6 1°; O1-C2-O10-C11 4°; C2-O10-C11-C12 95° | 5.68
5: O1-C2-O3-C4 6°; C2-O3-C4-C5 83°; O3-C4-C5-C6 17°; O1-C2-O10-C11 3°; C2-O10-C11-C12 93° | 6.13

## C=C[C@@H](OC/C=C\Cc1ccccc1)C(=C)C

1: C1-C2-C3-O4 -1°; C2-C3-O4-C5 -171°; C3-O4-C5-C6 176°; O4-C5-C6-C7 91°; C6-C7-C8-C9 -107° | 0.00
2: C1-C2-C3-O4 132°; C2-C3-O4-C5 -172°; C3-O4-C5-C6 70°; O4-C5-C6-C7 -127°; C6-C7-C8-C9 -107° | 5.94
3: C1-C2-C3-O4 121°; C2-C3-O4-C5 -71°; C3-O4-C5-C6 177°; O4-C5-C6-C7 111°; C6-C7-C8-C9 -100° | 6.44
4: C1-C2-C3-O4 -1°; C2-C3-O4-C5 -170°; C3-O4-C5-C6 64°; O4-C5-C6-C7 56°; C6-C7-C8-C9 134° | 7.26
5: C1-C2-C3-O4 -148°; C2-C3-O4-C5 -168°; C3-O4-C5-C6 -177°; O4-C5-C6-C7 -129°; C6-C7-C8-C9 -110° | 9.39